**Electron affinities of radicals, computed (isolated molecules, 298.15 K, machine-learned potential, ±0.02 eV)**

| radical | anion | electron affinity (eV) |
| --- | --- | --- |
| N[CH]C(=O)NCc1ccncc1 | N[CH-]C(=O)NCc1ccncc1 | 1.203 |
| N#C[CH]NC(=O)NCC=O | N#C[CH-]NC(=O)NCC=O | 1.485 |
| COC(=O)C(N)C(=O)O[CH]C(N)=O | COC(=O)C(N)C(=O)O[CH-]C(N)=O | 1.847 |
| COC(=O)C([NH])C(=O)OCC(N)=O | COC(=O)C([NH-])C(=O)OCC(N)=O | 1.958 |
| O=C1OC(S)C[C]1F | O=C1OC(S)C[C-]1F | 1.985 |
| N#CCNC(=O)N[CH]C=O | N#CCNC(=O)N[CH-]C=O | 2.034 |
| CCCNC(=O)OCC[O] | CCCNC(=O)OCC[O-] | 2.217 |
| COC(=O)[C](N)C(=O)OCC(N)=O | COC(=O)[C-](N)C(=O)OCC(N)=O | 2.235 |
| C#CC[CH]C(=O)N=Cc1ccc(F)cc1 | C#CC[CH-]C(=O)N=Cc1ccc(F)cc1 | 2.398 |
| O=C[CH]C=NCc1ccccc1 | O=C[CH-]C=NCc1ccccc1 | 2.512 |
| CC(C)CC=CC(=O)[CH]C(N)=O | CC(C)CC=CC(=O)[CH-]C(N)=O | 2.865 |
| CCC[N]C(=O)OCCO | CCC[N-]C(=O)OCCO | 3.063 |
| O=C1OC([S])CC1F | O=C1OC([S-])CC1F | 3.070 |
| NCC(=O)[N]Cc1ccncc1 | NCC(=O)[N-]Cc1ccncc1 | 3.243 |
| CC(C)CC=CC(=O)CC([NH])=O | CC(C)CC=CC(=O)CC([NH-])=O | 3.264 |
| N#CCNC(=O)[N]CC=O | N#CCNC(=O)[N-]CC=O | 3.356 |
| N#CC[N]C(=O)NCC=O | N#CC[N-]C(=O)NCC=O | 3.378 |
| C#CCOC(=O)[N]CC(F)(F)F | C#CCOC(=O)[N-]CC(F)(F)F | 3.394 |
| COC(=O)C(N)C(=O)OCC([NH])=O | COC(=O)C(N)C(=O)OCC([NH-])=O | 3.396 |
| [C]#CCCC(=O)N=Cc1ccc(F)cc1 | [C-]#CCCC(=O)N=Cc1ccc(F)cc1 | 3.474 |
| [C]#CCOC(=O)NCC(F)(F)F | [C-]#CCOC(=O)NCC(F)(F)F | 3.679 |